## Conformers, calculated (gas phase, atoms numbered as in the SMILES, hydrogens last, ±0.1 kcal/mol)

### O=C(/C=C\[C@@H](O)OC(F)(F)F)CF

conformer  shape                                                                                                                    energy above the lowest (kcal/mol)
1          O1-C2-C3-C4 25°; C3-C4-C5-O6 -59°; C4-C5-O6-H17 55°; C4-C5-O7-C8 147°; C5-O7-C8-F9 -64°; hydrogen bond O6-H···O1 1.79 Å  0.00
2          O1-C2-C3-C4 0°; C3-C4-C5-O6 -32°; C4-C5-O6-H17 48°; C4-C5-O7-C8 138°; C5-O7-C8-F9 54°; hydrogen bond O6-H···O1 1.72 Å    0.22
3          O1-C2-C3-C4 -12°; C3-C4-C5-O6 106°; C4-C5-O6-H17 -168°; C4-C5-O7-C8 151°; C5-O7-C8-F9 173°                               0.77
4          O1-C2-C3-C4 -15°; C3-C4-C5-O6 110°; C4-C5-O6-H17 -168°; C4-C5-O7-C8 151°; C5-O7-C8-F9 53°                                0.78
5          O1-C2-C3-C4 5°; C3-C4-C5-O6 129°; C4-C5-O6-H17 -171°; C4-C5-O7-C8 151°; C5-O7-C8-F9 -69°                                 0.95

### O=C(/C=C/[C@@H](O)OC(F)(F)F)CO

conformer  shape                                                                                                                          energy above the lowest (kcal/mol)
1          O1-C2-C3-C4 -5°; C3-C4-C5-O6 5°; C4-C5-O6-H17 -173°; C4-C5-O7-C8 150°; C5-O7-C8-F9 -67°; hydrogen bond O13-H···O1 2.03 Å       0.00
2          O1-C2-C3-C4 -180°; C3-C4-C5-O6 -133°; C4-C5-O6-H17 -171°; C4-C5-O7-C8 151°; C5-O7-C8-F9 172°; hydrogen bond O13-H···O1 2.00 Å  0.89
3          O1-C2-C3-C4 -1°; C3-C4-C5-O6 15°; C4-C5-O6-H17 59°; C4-C5-O7-C8 146°; C5-O7-C8-F9 176°; hydrogen bond O13-H···O1 2.04 Å        0.97
4          O1-C2-C3-C4 -1°; C3-C4-C5-O6 124°; C4-C5-O6-H17 -174°; C4-C5-O7-C8 151°; C5-O7-C8-F9 172°; hydrogen bond O13-H···O1 2.04 Å     1.12
5          O1-C2-C3-C4 -179°; C3-C4-C5-O6 -125°; C4-C5-O6-H17 54°; C4-C5-O7-C8 147°; C5-O7-C8-F9 57°; hydrogen bond O13-H···O1 2.00 Å     1.27